Geometry, calculated (isolated molecules, Å, at the energy minimum)

12
C3H7PSi
H 1.525 0.158 -1.002
H 2.231 -0.149 1.940
C -1.365 0.714 -1.088
H -1.319 -1.539 -0.328
H 0.184 -1.404 2.011
C -1.874 1.812 -1.040
P -0.619 -0.867 -1.357
H 1.562 -1.553 -0.636
Si 0.879 -0.276 1.357
C 0.991 -0.636 -0.475
H 0.129 0.967 1.602
H -2.324 2.773 -0.982

Structure: C#C[P@@H]C[SiH3]